Computed bond lengths and angles of NC(=O)c1ccc(O)[nH]1 (isolated molecules, atoms numbered as in the SMILES, hydrogens last)

{"bond": "N1-C2", "length_angstrom": 1.363}
{"bond": "C2=O3", "length_angstrom": 1.223}
{"bond": "C2-C4", "length_angstrom": 1.461}
{"bond": "C4:C5", "length_angstrom": 1.378}
{"bond": "C5:C6", "length_angstrom": 1.419}
{"bond": "C6:C7", "length_angstrom": 1.379}
{"bond": "C7-O8", "length_angstrom": 1.351}
{"bond": "C7:N9", "length_angstrom": 1.348}
{"bond": "N9:C4", "length_angstrom": 1.377}

{"angle": "N1-C2-O3", "value_degrees": 122.4}
{"angle": "N1-C2-C4", "value_degrees": 116.6}
{"angle": "O3-C2-C4", "value_degrees": 121.0}
{"angle": "C2-C4-C5", "value_degrees": 135.0}
{"angle": "C2-C4-N9", "value_degrees": 117.5}
{"angle": "C5-C4-N9", "value_degrees": 107.5}
{"angle": "C4-C5-C6", "value_degrees": 107.8}
{"angle": "C5-C6-C7", "value_degrees": 106.1}
{"angle": "C6-C7-O8", "value_degrees": 132.7}
{"angle": "C6-C7-N9", "value_degrees": 109.4}
{"angle": "O8-C7-N9", "value_degrees": 118.0}
{"angle": "C7-N9-C4", "value_degrees": 109.3}